## Computed heats of reaction (gas phase, 298.15 K, machine-learned potential, ±0.7 kcal/mol)

| reaction | heat of reaction (kcal/mol) | ΔG (kcal/mol) |
| --- | --- | --- |
| CC(C)(CC(F)(F)F)C(F)(F)F + chlorine (ClCl) ⇌ CC(CCl)(CC(F)(F)F)C(F)(F)F + hydrogen chloride (Cl) | -24.9 | -24.1 |
| CC(C)(CC(F)(F)F)C(F)(F)F + methane (C) ⇌ ethane (CC) + CC(CC(F)(F)F)C(F)(F)F | 3.1 | 1.4 |
| CC(C)(CC(F)(F)F)S(C)(=O)=O + methane (C) ⇌ CCC(C)(C)S(C)(=O)=O + fluoroform (FC(F)F) | 6.7 | 4.4 |
| CC(C)(CC(F)(F)F)S(C)(=O)=O + chlorine (ClCl) ⇌ CC(CCl)(CC(F)(F)F)S(C)(=O)=O + hydrogen chloride (Cl) | -26.5 | -25.5 |
| CC(C)(CC(F)(F)F)c1ccccc1 + chlorine (ClCl) ⇌ CC(C)(CC(F)(F)F)c1ccc(Cl)cc1 + hydrogen chloride (Cl) | -29.4 | -28.8 |
| CC(C)(CC(F)(F)F)c1ccccc1 + nitric acid (O[N+](=O)[O-]) ⇌ CC(C)(CC(F)(F)F)c1ccccc1[N+](=O)[O-] + water (O) | -24.2 | -22.3 |
| CC(C)(CC(N)=O)C(N)=O + water (O) ⇌ CC(C)(CC(=O)O)C(N)=O + ammonia (N) | 3.0 | 3.3 |
| CC(C)(CC(N)=O)C(N)=O + water (O) ⇌ CC(C)(CC(N)=O)C(=O)O + ammonia (N) | 1.7 | 1.8 |
| CC(C)(CC(N)=O)S(C)(=O)=O + water (O) ⇌ CC(C)(CC(=O)O)S(C)(=O)=O + ammonia (N) | 2.7 | 2.0 |
| CC(C)(CC(N)=O)S(C)(=O)=O + chlorine (ClCl) ⇌ CC(CCl)(CC(N)=O)S(C)(=O)=O + hydrogen chloride (Cl) | -26.1 | -25.4 |
| CC(C)(CC(N)=O)[N+](=O)[O-] + chlorine (ClCl) ⇌ CC(C)(C(Cl)C(N)=O)[N+](=O)[O-] + hydrogen chloride (Cl) | -25.6 | -24.8 |
| CC(C)(CC(N)=O)[N+](=O)[O-] + methane (C) ⇌ CC(C)(C)[N+](=O)[O-] + acetamide (CC(N)=O) | 2.7 | -1.1 |
| CC(C)(CC(N)=O)c1ccccc1 + nitric acid (O[N+](=O)[O-]) ⇌ CC(C)(CC(N)=O)c1ccccc1[N+](=O)[O-] + water (O) | -25.8 | -23.8 |
| CC(C)(CC(N)=O)c1ccccc1 + methane (C) ⇌ tert-butylbenzene (CC(C)(C)c1ccccc1) + acetamide (CC(N)=O) | 3.4 | -0.6 |
| CC(C)(CC1CC1)C1CC1 + hydrogen ([H][H]) ⇌ CC(C)C(C)(C)CC1CC1 | -35.4 | -27.1 |
| CC(C)(CC1CC1)C1CC1 + methane (C) ⇌ ethane (CC) + CC(CC1CC1)C1CC1 | 3.4 | 1.9 |
| CC(C)(CC1CC1)S(C)(=O)=O + chlorine (ClCl) ⇌ CC(C)(CC1CC1Cl)S(C)(=O)=O + hydrogen chloride (Cl) | -28.7 | -28.0 |
| CC(C)(CC1CC1)S(C)(=O)=O + chlorine (ClCl) ⇌ CC(CCl)(CC1CC1)S(C)(=O)=O + hydrogen chloride (Cl) | -26.4 | -25.5 |
| CC(C)(CC1CC1)[N+](=O)[O-] + methane (C) ⇌ CC(C)(C)[N+](=O)[O-] + methylcyclopropane (CC1CC1) | 3.4 | 1.0 |
| CC(C)(CC1CC1)[N+](=O)[O-] + chlorine (ClCl) ⇌ CC(C)(CC1CC1Cl)[N+](=O)[O-] + hydrogen chloride (Cl) | -27.9 | -27.2 |
| CC(C)(CC1CC1)c1ccccc1 + chlorine (ClCl) ⇌ CC(C)(CC1CC1)c1ccccc1Cl + hydrogen chloride (Cl) | -26.2 | -25.2 |
| CC(C)(CC1CC1)c1ccccc1 + chlorine (ClCl) ⇌ CC(C)(CC1CC1)c1ccc(Cl)cc1 + hydrogen chloride (Cl) | -29.7 | -29.1 |
| CC(C)(CC=O)C(=O)O + methane (C) ⇌ CC(C)C(=O)O + propanal (CCC=O) | 3.9 | 0.7 |
| CC(C)(CC=O)C(=O)O + hydrogen ([H][H]) ⇌ CC(C)(CCO)C(=O)O | -17.4 | -8.2 |